**Bond dissociation enthalpy by substituent, computed (isolated molecules, 298.15 K, ±3 kJ/mol)**

substituent: molecule, product, bond dissociation enthalpy (kJ/mol)
cyclopropyl: O=S(=O)(NCO)c1cccc(C2CC2)c1, O=[S](=O)c1cccc(C2CC2)c1 + [NH]CO, 316
methylthio: CSc1cccc(S(=O)(=O)NCO)c1, CSc1cccc([S](=O)=O)c1 + [NH]CO, 316
hydroxymethyl: O=S(=O)(NCO)c1cccc(CO)c1, O=[S](=O)c1cccc(CO)c1 + [NH]CO, 317
hydroxy: O=S(=O)(NCO)c1cccc(O)c1, O=[S](=O)c1cccc(O)c1 + [NH]CO, 317
cyano: N#Cc1cccc(S(=O)(=O)NCO)c1, N#Cc1cccc([S](=O)=O)c1 + [NH]CO, 320